# Calculated bonds broken and formed (gas phase, 298.15 K, bond dissociation enthalpies in kcal/mol, from a machine-learned potential, ±0.5 kcal/mol)

CCCNC(=O)CC(C)=O + ClCl (chlorine) -> CCCNC(=O)CCl + CC(=O)Cl (acetyl chloride): ΔH -25.8 kcal/mol
  broken: C-C in CCCNC(=O)CC(C)=O 81.2, Cl-Cl in ClCl (chlorine) 57.8
  formed: C-Cl in CCCNC(=O)CCl 80.6, C-Cl in CC(=O)Cl (acetyl chloride) 84.2

CCCNC(=O)CC(C)C + F (hydrogen fluoride) -> CF (fluoromethane) + CCNC(=O)CC(C)C: ΔH 14.3 kcal/mol
  broken: C-C in CCCNC(=O)CC(C)C 90.5, F-H in F (hydrogen fluoride) 136.3
  formed: C-F in CF (fluoromethane) 110.3, C-H in CCNC(=O)CC(C)C 102.2